**Computed bond lengths and angles (isolated molecules, atoms numbered as in the SMILES, hydrogens last)**

C=CC(C)(C)CC:

bond: length (Å)
C1=C2: 1.332
C2-C3: 1.506
C3-C4: 1.524
C3-C5: 1.533
C3-C6: 1.540
C6-C7: 1.522

angle: value (degrees)
C1-C2-C3: 127.1
C2-C3-C4: 112.4
C2-C3-C5: 107.8
C2-C3-C6: 109.0
C4-C3-C5: 109.0
C4-C3-C6: 110.7
C5-C3-C6: 107.9
C3-C6-C7: 115.2

C=CCC(C)(C)CC:

bond: length (Å)
C1=C2: 1.333
C2-C3: 1.497
C3-C4: 1.542
C4-C5: 1.528
C4-C6: 1.527
C4-C7: 1.535
C7-C8: 1.523

angle: value (degrees)
C1-C2-C3: 124.3
C2-C3-C4: 115.0
C3-C4-C5: 110.0
C3-C4-C6: 108.0
C3-C4-C7: 111.4
C5-C4-C6: 108.5
C5-C4-C7: 108.2
C6-C4-C7: 110.8
C4-C7-C8: 115.9

CCC(C)(C)C(F)(F)F:

bond: length (Å)
C1-C2: 1.523
C2-C3: 1.538
C3-C4: 1.528
C3-C5: 1.529
C3-C6: 1.523
C6-F7: 1.341
C6-F8: 1.341
C6-F9: 1.341

angle: value (degrees)
C1-C2-C3: 114.5
C2-C3-C4: 111.4
C2-C3-C5: 111.4
C2-C3-C6: 107.6
C4-C3-C5: 110.2
C4-C3-C6: 108.1
C5-C3-C6: 108.0
C3-C6-F7: 112.2
C3-C6-F8: 112.2
C3-C6-F9: 112.1
F7-C6-F8: 106.6
F7-C6-F9: 106.6
F8-C6-F9: 106.8